Heats of reaction, calculated (isolated molecules, 298.15 K, from a machine-learned potential, ±0.5 kcal/mol)

reaction: type, heat of reaction (kcal/mol), Gibbs energy of reaction (kcal/mol), log10 K
CC#CCCCl + ClCl -> CC#CCC(Cl)Cl + Cl: chlorination of a saturated carbon, -26.4, -25.8, 18.9
CC#CCCCl -> C=CC#CC + Cl: loss of hydrogen chloride, 12.8, 2.6, -1.9
CC#CCCCl + ClCl -> ClCC#CCCCl + Cl: chlorination of a saturated carbon, -23.9, -23.2, 17.0
CC#CCCCl + C -> CC#CCC + CCl: exchange of groups with methane, 4.4, 3.3, -2.4
CC#CCCN + ClCl -> CC#CC(Cl)CN + Cl: chlorination of a saturated carbon, -28.7, -28.1, 20.6
CC#CCCN + C -> CC#CC + CCN: exchange of groups with methane, 3.1, 2.1, -1.5
CC#CCCN + [H][H] -> CC=CCCN: hydrogenation of the C#C bond to C=C, -38.1, -28.4, 20.8
CC#CCCN + ClCl -> CC#CCC(N)Cl + Cl: chlorination of a saturated carbon, -35.4, -34.7, 25.4
CC#CCCS(C)=O + ClCl -> CC#CCCS(=O)CCl + Cl: chlorination of a saturated carbon, -24.9, -24.7, 18.1
CC#CCCS(C)=O + ClCl -> CS(=O)CCC#CCCl + Cl: chlorination of a saturated carbon, -24.3, -23.0, 16.8
CC#CCCS(C)=O + [H][H] -> CC=CCCS(C)=O: hydrogenation of the C#C bond to C=C, -39.1, -29.4, 21.6
CC#CCCS(C)=O + C -> C#CC + CCCS(C)=O: exchange of groups with methane, 5.5, 5.0, -3.7
CC#CCCc1ccc(C#N)cc1 + ClCl -> N#Cc1ccc(CCC#CCCl)cc1 + Cl: chlorination of a saturated carbon, -24.9, -23.7, 17.3
CC#CCCc1ccc(C#N)cc1 + C -> CC#CCC + Cc1ccc(C#N)cc1: exchange of groups with methane, 3.1, -0.1, 0.1
CC#CCCc1ccc(C#N)cc1 + C -> C#N + CC#CCCc1ccc(C)cc1: exchange of groups with methane, 9.7, 8.2, -6.0
CC#CCCc1ccc(C#N)cc1 + ClCl -> CC#CC(Cl)Cc1ccc(C#N)cc1 + Cl: chlorination of a saturated carbon, -27.5, -26.9, 19.7
CC(=O)CCBr + ClCl -> O=C(CCl)CCBr + Cl: chlorination of a saturated carbon, -24.6, -23.4, 17.1
CC(=O)CCBr + [H][H] -> CC(O)CCBr: hydrogenation of the C=O bond, -14.6, -5.0, 3.7
CC(=O)CCBr -> C=CC(C)=O + Br: loss of hydrogen bromide, 16.2, 6.4, -4.7
CC(=O)CCBr + Cl -> CC(=O)CCCl + Br: exchange of bromine for chlorine, 2.1, 2.1, -1.5
CC(=O)CCC=O + ClCl -> O=CCCC(=O)CCl + Cl: chlorination of a saturated carbon, -25.3, -24.6, 18.0
CC(=O)CCC=O + NO -> CC(=O)CCC=NO + O: oxime formation, -11.9, -10.4, 7.6
CC(=O)CCC=O + ClCl -> CC(=O)CC(Cl)C=O + Cl: chlorination of a saturated carbon, -27.2, -26.7, 19.6
CC(=O)CCC=O + NO -> CC(CCC=O)=NO + O: oxime formation, -9.5, -8.3, 6.1